# Calculated conformers of CC(C)c1ccc(CN)cn1 (isolated molecules, atoms numbered as in the SMILES, hydrogens last, machine-learned potential, ±0.4 kJ/mol)

conformer: shape | energy above the lowest (kJ/mol)
- 1: C1-C2-C4-C5 119°; C6-C7-C8-N9 -47°; C7-C8-N9-H23 -65° | 0.0
- 2: C1-C2-C4-C5 118°; C6-C7-C8-N9 81°; C7-C8-N9-H23 58° | 1.6
- 3: C1-C2-C4-C5 -62°; C6-C7-C8-N9 47°; C7-C8-N9-H23 -177° | 3.3
- 4: C1-C2-C4-C5 -62°; C6-C7-C8-N9 81°; C7-C8-N9-H23 -58° | 5.0
- 5: C1-C2-C4-C5 -69°; C6-C7-C8-N9 134°; C7-C8-N9-H23 178° | 6.5